Electron affinities of radicals (computed, isolated molecules, 298.15 K, ±3 kJ/mol)

radical	anion	electron affinity (kJ/mol)
[CH2]C(=O)Oc1cccc(C=CCCO)c1	[CH2-]C(=O)Oc1cccc(C=CCCO)c1	255.4
CC(=O)Oc1cccc(C=CCC[O])c1	CC(=O)Oc1cccc(C=CCC[O-])c1	217.6